# Conformers of FC(F)(F)O/N=C\c1ccc(/N=N/c2ccnnn2)cc1, computed (gas phase, atoms numbered as in the SMILES, hydrogens last, ±0.4 kJ/mol)

conformer: shape, ΔE (kJ/mol)
- 1: F1-C2-O5-N6 -60°; C2-O5-N6-C7 180°; N6-C7-C8-C9 6°; C10-C11-N12-N13 -178°; N12-N13-C14-C15 18°, 0.00
- 2: F1-C2-O5-N6 61°; C2-O5-N6-C7 178°; N6-C7-C8-C9 -177°; C10-C11-N12-N13 -175°; N12-N13-C14-C15 -141°, 6.23
- 3: F1-C2-O5-N6 -180°; C2-O5-N6-C7 178°; N6-C7-C8-C9 5°; C10-C11-N12-N13 -180°; N12-N13-C14-C15 -143°, 6.49